# Bond dissociation enthalpies, calculated (isolated molecules, 298.15 K, machine-learned potential, ±0.02 eV)

## CC(=O)Nc1ncc(C#N)cn1

bond: radicals formed | bond dissociation enthalpy (eV)
C-C: CC(=O)Nc1nc[c]cn1 + [C]#N | 5.837
C-N: CC([NH])=O + N#Cc1cn[c]nc1 | 4.957
N-H: CC(=O)[N]c1ncc(C#N)cn1 + [H] | 4.691
C-H: CC(=O)Nc1n[c]c(C#N)cn1 + [H] | 4.691
C-H: [CH2]C(=O)Nc1ncc(C#N)cn1 + [H] | 4.249
C-N: C[C]=O + N#Cc1cnc([NH])nc1 | 4.018
C-C: [CH3] + N#Cc1cnc(N[C]=O)nc1 | 3.870

## COc1ccc(CC(N)=NO)cc1

C-H: COc1c[c]c(CC(N)=NO)cc1 + [H] | 4.885
C-H: COc1[c]cc(CC(N)=NO)cc1 + [H] | 4.881
C-N: COc1ccc(C[C]=NO)cc1 + [NH2] | 4.572
C-O: C[O] + NC(Cc1cc[c]cc1)=NO | 4.419
C-H: [CH2]Oc1ccc(CC(N)=NO)cc1 + [H] | 4.235
C-C: COc1cc[c]cc1 + [CH2]C(N)=NO | 4.118
N-H: COc1ccc(CC([NH])=NO)cc1 + [H] | 4.076
C-C: [CH2]c1ccc(OC)cc1 + N[C]=NO | 3.939
O-H: COc1ccc(CC(N)=N[O])cc1 + [H] | 3.862
C-H: COc1ccc([CH]C(N)=NO)cc1 + [H] | 3.670
N-O: COc1ccc(CC(=[N])N)cc1 + [OH] | 2.874
C-O: [CH3] + NC(Cc1ccc([O])cc1)=NO | 2.804

## CC#CCN(C=O)Cc1ccc(C#N)cc1

C-C: CC#CCN(C=O)Cc1cc[c]cc1 + [C]#N | 5.804
C-C: [CH3] + [C]#CCN(C=O)Cc1ccc(C#N)cc1 | 5.490
C-C: [C]#CC + [CH2]N(C=O)Cc1ccc(C#N)cc1 | 5.060
C-H: CC#CCN(C=O)Cc1c[c]c(C#N)cc1 + [H] | 4.961
C-H: CC#CCN(C=O)Cc1[c]cc(C#N)cc1 + [H] | 4.920
C-C: [CH2]N(C=O)CC#CC + N#Cc1cc[c]cc1 | 4.245
C-N: CC#CC[N]Cc1ccc(C#N)cc1 + [CH]=O | 4.108
C-H: CC#CCN([C]=O)Cc1ccc(C#N)cc1 + [H] | 4.100
C-H: [CH2]C#CCN(C=O)Cc1ccc(C#N)cc1 + [H] | 3.968
C-H: CC#CCN([CH]c1ccc(C#N)cc1)C=O + [H] | 3.724
C-H: CC#C[CH]N(C=O)Cc1ccc(C#N)cc1 + [H] | 3.571
C-N: CC#CC[N]C=O + [CH2]c1ccc(C#N)cc1 | 3.568
C-N: [CH2]C#CC + N#Cc1ccc(C[N]C=O)cc1 | 3.558

## Fc1cccc(C=CCl)c1

C-F: [F] + ClC=Cc1c[c]ccc1 | 5.485
C-C: Fc1c[c]ccc1 + [CH]=CCl | 5.071
C-H: Fc1[c]ccc(C=CCl)c1 + [H] | 5.014
C-H: Fc1[c]c(C=CCl)ccc1 + [H] | 4.970
C-H: Fc1c[c]cc(C=CCl)c1 + [H] | 4.908
C-H: Fc1cc[c]c(C=CCl)c1 + [H] | 4.903
C-H: Fc1cccc(C=[C]Cl)c1 + [H] | 4.702
C-H: Fc1cccc([C]=CCl)c1 + [H] | 4.519
C-Cl: [CH]=Cc1cccc(F)c1 + [Cl] | 4.096

## CCc1ccc(CO)cn1

C-H: CCc1[c]cc(CO)cn1 + [H] | 4.881
C-H: CCc1c[c]c(CO)cn1 + [H] | 4.875
C-H: CCc1ccc(CO)[c]n1 + [H] | 4.624
O-H: CCc1ccc(C[O])cn1 + [H] | 4.568
C-H: [CH2]Cc1ccc(CO)cn1 + [H] | 4.428
C-C: CCc1cc[c]cn1 + [CH2]O | 4.330
C-C: [CH2]C + OCc1cc[c]nc1 | 4.293
C-H: C[CH]c1ccc(CO)cn1 + [H] | 3.788
C-H: CCc1ccc([CH]O)cn1 + [H] | 3.609
C-O: [CH2]c1ccc(CC)nc1 + [OH] | 3.526
C-C: [CH3] + [CH2]c1ccc(CO)cn1 | 3.417

## CC(C)CNC[N+](=O)[O-]

C-H: [CH2]C(C)CNC[N+](=O)[O-] + [H] | 4.439
N-H: CC(C)C[N]C[N+](=O)[O-] + [H] | 4.371
C-H: C[C](C)CNC[N+](=O)[O-] + [H] | 4.198
C-H: CC(C)[CH]NC[N+](=O)[O-] + [H] | 4.086
C-C: [CH3] + C[CH]CNC[N+](=O)[O-] | 3.843
C-N: CC(C)C[NH] + [CH2][N+](=O)[O-] | 3.790
C-N: [CH2]C(C)C + [NH]C[N+](=O)[O-] | 3.751
C-C: C[CH]C + [CH2]NC[N+](=O)[O-] | 3.604
C-H: CC(C)CN[CH][N+](=O)[O-] + [H] | 3.594
C-N: [CH2]NCC(C)C + O=[N+][O-] | 2.521

## COc1ccc(N)cn1

C-H: COc1[c]cc(N)cn1 + [H] | 4.954
C-H: COc1c[c]c(N)cn1 + [H] | 4.889
C-H: COc1ccc(N)[c]n1 + [H] | 4.665
C-N: COc1cc[c]cn1 + [NH2] | 4.488
C-O: C[O] + Nc1cc[c]nc1 | 4.484
C-H: [CH2]Oc1ccc(N)cn1 + [H] | 4.246
N-H: COc1ccc([NH])cn1 + [H] | 3.812
C-O: [CH3] + Nc1ccc([O])nc1 | 2.807

## CP(C)C(=O)CC1CC1

C-H: CP(C)C(=O)CC1[CH]C1 + [H] | 4.710
C-H: CP(C)C(=O)C[C]1CC1 + [H] | 4.631
C-H: [CH2]P(C)C(=O)CC1CC1 + [H] | 4.178
C-C: [CH2]C(=O)P(C)C + [CH]1CC1 | 3.992
C-H: CP(C)C(=O)[CH]C1CC1 + [H] | 3.778
C-C: CP(C)[C]=O + [CH2]C1CC1 | 3.185
C-P: [CH3] + C[P]C(=O)CC1CC1 | 3.150
C-P: C[P]C + O=[C]CC1CC1 | 2.754